**Geometry (computed, isolated molecules, Å, at the energy minimum)**

O=C[C@H]1C[C@]23CC[C@@H]2NCC[C@@H]3CN1, C11H18N2O

32
C11H18N2O
C -1.58 1.42 -0.07
H -0.17 -2.80 -2.34
N -1.09 0.37 -2.37
C 0.21 -1.94 -1.81
N 0.75 1.36 1.86
H 3.16 -1.03 1.08
H -1.71 -1.24 -1.30
H -0.81 2.19 -0.04
H 1.27 -2.32 0.17
C 1.76 0.71 1.05
H 1.15 1.57 2.77
C -0.06 -0.50 -0.22
C -0.75 -0.77 -1.56
C -2.01 1.16 -1.53
H -1.16 1.13 2.64
H -2.19 2.12 -2.02
C 0.32 -2.01 -0.25
H 2.58 1.42 0.89
H -2.44 1.83 0.47
O 2.29 -0.78 2.87
C -1.06 0.18 0.71
H 1.98 -0.17 -0.90
H -0.24 -0.38 2.60
H 1.15 -1.63 -2.26
C 1.21 0.35 -0.33
H -2.96 0.62 -1.53
C 2.44 -0.47 1.72
H -0.27 0.91 -2.58
H -0.47 -2.64 0.17
C -0.45 0.55 2.05
H 1.01 1.29 -0.85
H -1.89 -0.51 0.88

Rotational constants (GHz): 1.191, 0.615, 0.488

O=C[C@H]1C[C@H]2[C@@H]3CCCC[C@H]3[C@@H](Oc3ccncn3)[C@H]2S1, C16H20N2O2S

41
C16H20N2O2S
H 1.54 0.10 3.88
H 2.00 -0.09 -2.97
C 1.60 0.91 -3.04
O -1.16 -2.81 -2.72
N 1.26 2.95 -4.25
C -0.29 -1.60 2.61
H 0.19 4.37 -3.23
H -2.16 1.75 0.42
H 2.28 -0.17 0.93
N 0.38 2.70 -2.05
C 1.19 -1.80 2.95
C 0.33 0.54 1.45
C 1.76 1.70 -4.16
H 2.30 1.32 1.88
O 0.72 0.73 -0.89
C 1.80 0.35 1.76
H -2.35 -2.42 0.39
C -0.41 -0.79 1.33
C 1.94 -0.48 3.04
C -1.11 -1.89 -1.94
C -1.81 -0.37 0.89
H 1.65 -2.42 2.18
H -2.37 -0.10 1.78
H -0.14 1.09 2.28
S -2.19 0.60 -1.64
C -1.58 0.92 0.03
C -0.07 1.27 0.18
C 0.88 1.48 -1.99
H 2.30 1.34 -5.02
H 0.07 -1.36 0.52
H -0.14 -1.49 -1.59
H -0.79 -1.06 3.42
H 1.28 -2.35 3.89
C 0.60 3.37 -3.19
H -0.79 -2.57 2.51
C -2.34 -1.20 -1.42
H -3.67 -1.26 0.25
H -3.19 -1.55 -2.01
H 0.09 2.34 0.22
C -2.60 -1.40 0.08
H 2.99 -0.66 3.26

Rotational constants (GHz): 0.412, 0.240, 0.191